Enthalpies of isomers, computed (gas phase, 298.15 K)

C13H25F3N4O2 (±1.3 kJ/mol)

isomer                                                      relative enthalpy (kJ/mol)
C[C@@H]1N[C@@H](C(C)(C)COC(F)(F)F)[C@@H](/C=N\O)CC[C@H]1NN  3.9
C[C@@H]1N[C@H](C(C)(C)COC(F)(F)F)[C@@H](/C=N/O)CC[C@H]1NN   3.7
C[C@@H]1N[C@@H](C(C)(C)COC(F)(F)F)[C@H](/C=N/O)CC[C@@H]1NN  5.4
C[C@@H]1N[C@H](C(C)(C)COC(F)(F)F)[C@@H](/C=N/O)CC[C@@H]1NN  0.0

C4H10O2SSi (±1.5 kJ/mol)

isomer                          relative enthalpy (kJ/mol)
O=C(C[SiH3])C[C@@H](O)S         41.5
CS(=O)(=O)[C@@H]1C[C@H]1[SiH3]  139.1
C/C(=C/[SiH3])S(C)(=O)=O        116.7
CC(=O)O[C@@H]([SiH3])CS         22.6
CC(=O)O[C@@H](S)C[SiH3]         0.0

C10H14N2O3S (±3 kJ/mol)

isomer                                       relative enthalpy (kJ/mol)
CS(=O)(=O)[C@@H](CN)NC(=O)c1ccccc1           18.5
C[S@@](=O)[C@H](CN)Cc1ccc([N+](=O)[O-])cc1   370.6
NC(=O)CNS(=O)(=O)CCc1ccccc1                  0.0
CC(=O)NCNS(=O)(=O)Cc1ccccc1                  0.3
O=S(=O)(c1cnoc1)[C@@H]1C[C@@H]2CC[C@@H]2CN1  332.2
CN(C)c1cccc(S(=O)(=O)NCC=O)c1                151.7